Calculated bond lengths and angles of C#CCC[C@H](OC)OC(C)=O (gas phase, atoms numbered as in the SMILES, hydrogens last)

| bond | length (Å) |
| --- | --- |
| C1#C2 | 1.205 |
| C2-C3 | 1.463 |
| C3-C4 | 1.528 |
| C4-C5 | 1.509 |
| C5-O6 | 1.383 |
| O6-C7 | 1.419 |
| C5-O8 | 1.444 |
| O8-C9 | 1.353 |
| C9-C10 | 1.499 |
| C9=O11 | 1.202 |

| angle | value (degrees) |
| --- | --- |
| C1-C2-C3 | 178.1 |
| C2-C3-C4 | 112.6 |
| C3-C4-C5 | 113.1 |
| C4-C5-O6 | 107.7 |
| C4-C5-O8 | 107.0 |
| O6-C5-O8 | 110.3 |
| C5-O6-C7 | 114.1 |
| C5-O8-C9 | 117.8 |
| O8-C9-C10 | 110.3 |
| O8-C9-O11 | 124.4 |
| C10-C9-O11 | 125.3 |